Enthalpies of isomers of C8H9N3O2, computed (gas phase, 298.15 K, from a machine-learned potential, ±1 kJ/mol)

isomer	relative enthalpy (kJ/mol)
Nc1ccc(/C=N/C[N+](=O)[O-])cc1	0.0
Nc1ccc(/C=N\C[N+](=O)[O-])cc1	24.0